## Vibrations (calculated, gas phase, harmonic)

### C#CC/N=C/COC(C)=O, C7H9NO2

Harmonic vibrations (cm^-1): 23, 46, 69, 83, 86, 157, 220, 262, 321, 324, 340, 473, 510, 580, 614, 645, 665, 669, 856, 886, 958, 990, 1004, 1042, 1067, 1074, 1094, 1163, 1255, 1270, 1306, 1348, 1379, 1409, 1420, 1480, 1483, 1487, 1488, 1727, 1800, 2184, 3001, 3048, 3068, 3078, 3082, 3143, 3168, 3184, 3465
Zero-point energy: 93.6 kcal/mol
Entropy at 298.15 K (vibrations below 60 cm^-1 counted as 60): 444.8 J/(mol K)
Rotational constants (GHz): 3.165, 0.502, 0.480

### C#CC/N=C/Cc1ccccc1, C11H11N

Harmonic vibrations (cm^-1): 22, 26, 69, 86, 181, 229, 270, 317, 323, 342, 411, 452, 522, 580, 597, 628, 643, 667, 712, 762, 810, 862, 897, 929, 938, 990, 992, 1007, 1010, 1020, 1050, 1060, 1098, 1115, 1173, 1200, 1220, 1225, 1255, 1305, 1336, 1360, 1367, 1401, 1477, 1488, 1489, 1533, 1633, 1653, 1722, 2181, 2994, 3007, 3050, 3081, 3111, 3172, 3174, 3187, 3196, 3208, 3465
Zero-point energy: 117.6 kcal/mol
Entropy at 298.15 K (vibrations below 60 cm^-1 counted as 60): 441.7 J/(mol K)
Rotational constants (GHz): 1.853, 0.464, 0.390

### C#CC/N=C\Cc1ccccc1, C11H11N

Harmonic vibrations (cm^-1): 12, 40, 64, 91, 168, 232, 272, 318, 331, 400, 410, 483, 510, 616, 624, 629, 642, 662, 712, 763, 800, 850, 862, 929, 938, 982, 990, 995, 1007, 1019, 1022, 1051, 1075, 1107, 1173, 1201, 1208, 1231, 1254, 1317, 1333, 1353, 1365, 1409, 1472, 1489, 1508, 1534, 1634, 1654, 1709, 2175, 3034, 3041, 3098, 3102, 3120, 3172, 3176, 3188, 3196, 3208, 3463
Zero-point energy: 117.8 kcal/mol
Entropy at 298.15 K (vibrations below 60 cm^-1 counted as 60): 439.3 J/(mol K)
Rotational constants (GHz): 1.939, 0.539, 0.449

### C(/CC1CC1)=N/CC1CC1, C9H15N

Harmonic vibrations (cm^-1): 25, 49, 66, 92, 147, 224, 259, 345, 355, 402, 423, 562, 575, 771, 780, 808, 816, 837, 841, 862, 914, 924, 946, 955, 996, 1017, 1039, 1051, 1052, 1075, 1076, 1089, 1140, 1140, 1159, 1195, 1201, 1204, 1223, 1228, 1270, 1275, 1307, 1343, 1414, 1424, 1426, 1471, 1474, 1480, 1513, 1518, 1525, 1717, 3014, 3030, 3072, 3079, 3114, 3139, 3142, 3146, 3147, 3162, 3176, 3226, 3229, 3240, 3242
Zero-point energy: 140.4 kcal/mol
Entropy at 298.15 K (vibrations below 60 cm^-1 counted as 60): 427.8 J/(mol K)
Rotational constants (GHz): 2.399, 0.680, 0.581

### C(/CC1CC1)=N\CCc1ccccc1, C13H17N

Harmonic vibrations (cm^-1): 18, 27, 50, 79, 88, 116, 149, 234, 279, 318, 354, 369, 411, 412, 446, 503, 561, 584, 629, 711, 763, 780, 784, 800, 837, 857, 861, 904, 924, 934, 962, 982, 986, 1003, 1018, 1028, 1039, 1050, 1051, 1058, 1074, 1100, 1108, 1135, 1171, 1181, 1197, 1203, 1220, 1226, 1231, 1254, 1267, 1314, 1332, 1354, 1366, 1377, 1402, 1423, 1472, 1482, 1484, 1489, 1506, 1519, 1533, 1632, 1654, 1723, 2982, 2993, 3029, 3047, 3083, 3094, 3100, 3140, 3145, 3155, 3164, 3175, 3186, 3193, 3205, 3227, 3239
Zero-point energy: 169.5 kcal/mol
Entropy at 298.15 K (vibrations below 60 cm^-1 counted as 60): 484.2 J/(mol K)
Rotational constants (GHz): 0.907, 0.528, 0.386

### C(/CC1CC1)=N/Cc1ccccc1, C12H15N

Harmonic vibrations (cm^-1): 40, 46, 58, 88, 123, 169, 233, 314, 336, 354, 384, 408, 477, 478, 586, 627, 634, 710, 749, 769, 785, 823, 840, 863, 878, 913, 925, 958, 990, 991, 1006, 1017, 1023, 1029, 1042, 1050, 1061, 1081, 1103, 1139, 1173, 1181, 1198, 1202, 1223, 1227, 1250, 1270, 1304, 1322, 1349, 1371, 1413, 1425, 1471, 1478, 1486, 1516, 1520, 1532, 1631, 1652, 1711, 3023, 3028, 3076, 3079, 3108, 3141, 3146, 3155, 3165, 3182, 3190, 3199, 3208, 3228, 3241
Zero-point energy: 151.8 kcal/mol
Entropy at 298.15 K (vibrations below 60 cm^-1 counted as 60): 455.6 J/(mol K)
Rotational constants (GHz): 1.066, 0.670, 0.510